Calculated positions (Å) and forces (kcal/mol/Å, ±0.2), distorted molecules. Atoms in the order of the SMILES, hydrogens last

CC(=O)Oc1cccc(C[SiH3])c1

Energy above the relaxed shape: 8.9 kcal/mol

| atom | x (Å) | y (Å) | z (Å) | Fx (kcal/mol/Å) | Fy (kcal/mol/Å) | Fz (kcal/mol/Å) |
| --- | --- | --- | --- | --- | --- | --- |
| C1 | 1.105 | 3.979 | -1.343 | 0.6 | 0.0 | 0.7 |
| C2 | 0.904 | 2.807 | -0.431 | -0.6 | 0.5 | -0.3 |
| O3 | 0.621 | 2.858 | 0.732 | 0.2 | 0.0 | -0.1 |
| O4 | 1.096 | 1.646 | -1.118 | -1.0 | 1.1 | 0.3 |
| C5 | 0.955 | 0.447 | -0.423 | -0.6 | 9.9 | -4.6 |
| C6 | 2.047 | -0.401 | -0.393 | -14.6 | 49.8 | -18.7 |
| C7 | 1.828 | -1.566 | 0.234 | 122.3 | -97.9 | 4.6 |
| C8 | 0.707 | -1.996 | 0.824 | -54.4 | 3.5 | 17.1 |
| C9 | -0.390 | -1.132 | 0.790 | -9.9 | -0.9 | 3.5 |
| C10 | -1.708 | -1.538 | 1.387 | -0.4 | 0.9 | 0.1 |
| Si11 | -2.769 | -2.438 | 0.125 | -0.4 | 0.1 | -0.1 |
| C12 | -0.257 | 0.099 | 0.149 | -1.2 | 0.1 | 0.3 |
| H13 | 0.940 | 4.896 | -0.790 | 0.0 | -0.1 | -0.2 |
| H14 | 0.418 | 3.913 | -2.182 | -0.4 | -0.1 | -0.3 |
| H15 | 2.117 | 3.957 | -1.743 | 0.1 | 0.1 | -0.1 |
| H16 | 2.975 | -0.097 | -0.854 | 0.4 | -4.3 | 1.9 |
| H17 | 2.753 | -2.312 | 0.272 | -45.1 | 36.5 | -1.8 |
| H18 | 0.613 | -2.955 | 1.317 | 4.5 | 1.2 | -2.3 |
| H19 | -2.253 | -0.663 | 1.744 | -0.2 | -0.2 | 0.0 |
| H20 | -1.553 | -2.195 | 2.244 | 0.0 | 0.1 | 0.0 |
| H21 | -4.063 | -2.832 | 0.720 | 0.2 | 0.0 | -0.1 |
| H22 | -2.062 | -3.648 | -0.341 | -0.1 | 0.1 | 0.0 |
| H23 | -3.018 | -1.552 | -1.030 | 0.0 | -0.1 | 0.1 |
| H24 | -1.088 | 0.790 | 0.109 | 0.6 | -0.4 | 0.1 |

COc1ccc(CC(=O)NCC2CC2)cc1

Energy above the relaxed shape: 16.2 kcal/mol

| atom | x (Å) | y (Å) | z (Å) | Fx (kcal/mol/Å) | Fy (kcal/mol/Å) | Fz (kcal/mol/Å) |
| --- | --- | --- | --- | --- | --- | --- |
| C1 | 3.711 | 2.333 | 3.161 | 73.2 | -77.2 | 1.5 |
| O2 | 2.827 | 1.232 | 3.307 | -16.8 | 18.4 | -20.6 |
| C3 | 1.683 | 1.289 | 2.494 | 57.4 | 28.6 | 27.9 |
| C4 | 1.408 | 2.351 | 1.638 | -14.7 | -18.3 | -4.3 |
| C5 | 0.206 | 2.256 | 0.895 | 45.8 | 59.6 | -4.3 |
| C6 | -0.664 | 1.241 | 1.041 | -33.8 | -39.9 | -12.1 |
| C7 | -1.934 | 1.131 | 0.197 | 50.1 | 20.1 | 1.3 |
| C8 | -1.841 | 0.351 | -1.089 | -37.2 | -2.2 | -15.9 |
| O9 | -2.839 | 0.237 | -1.807 | 8.6 | 3.7 | 7.7 |
| N10 | -0.684 | -0.217 | -1.393 | 69.9 | -4.2 | 8.7 |
| C11 | -0.426 | -1.024 | -2.592 | -42.1 | -9.5 | 22.4 |
| C12 | -0.604 | -2.492 | -2.266 | -17.5 | -10.9 | -17.6 |
| C13 | -1.148 | -3.412 | -3.369 | -5.9 | 16.8 | 62.5 |
| C14 | -2.008 | -3.080 | -2.137 | 3.2 | 30.6 | -20.0 |
| C15 | -0.319 | 0.211 | 1.907 | -12.3 | -36.0 | 25.0 |
| C16 | 0.855 | 0.232 | 2.668 | -42.4 | -33.4 | -12.7 |
| H17 | 4.593 | 2.091 | 3.840 | -28.5 | 8.5 | -16.9 |
| H18 | 4.149 | 2.386 | 2.155 | -7.6 | -1.0 | 0.9 |
| H19 | 3.333 | 3.239 | 3.422 | -33.9 | 57.9 | 19.2 |
| H20 | 2.113 | 3.167 | 1.547 | -7.9 | -0.8 | -4.2 |
| H21 | 0.002 | 3.076 | 0.202 | -2.3 | -6.4 | 3.4 |
| H22 | -2.697 | 0.720 | 0.775 | -31.9 | -18.9 | 20.0 |
| H23 | -2.231 | 2.132 | -0.049 | -7.6 | 10.3 | -7.9 |
| H24 | 0.117 | -0.079 | -0.758 | -22.2 | -1.2 | -11.2 |
| H25 | -1.216 | -0.717 | -3.270 | 0.4 | -1.4 | -9.3 |
| H26 | 0.534 | -0.824 | -3.027 | 11.5 | 6.5 | 0.8 |
| H27 | 0.136 | -2.912 | -1.604 | 4.0 | -2.4 | -0.4 |
| H28 | -0.763 | -4.393 | -3.355 | 8.1 | -19.2 | -11.1 |
| H29 | -1.469 | -2.960 | -4.258 | -2.5 | 7.3 | -26.5 |
| H30 | -2.837 | -2.355 | -2.285 | 16.1 | -15.4 | 2.8 |
| H31 | -2.196 | -3.849 | -1.410 | 2.8 | -2.5 | 2.2 |
| H32 | -1.018 | -0.656 | 2.042 | 16.3 | 21.2 | -5.1 |
| H33 | 1.101 | -0.591 | 3.345 | -0.5 | 11.2 | -5.9 |

OCC[C@H](Br)C1CC1

Energy above the relaxed shape: 75.8 kcal/mol

| atom | x (Å) | y (Å) | z (Å) | Fx (kcal/mol/Å) | Fy (kcal/mol/Å) | Fz (kcal/mol/Å) |
| --- | --- | --- | --- | --- | --- | --- |
| O1 | 1.950 | -0.706 | -1.740 | 16.1 | -161.1 | -35.2 |
| C2 | 1.927 | 0.544 | -1.464 | -52.8 | 149.6 | -18.6 |
| C3 | 1.069 | 0.825 | -0.205 | 1.7 | -227.2 | -30.9 |
| C4 | -0.465 | 0.330 | -0.246 | 165.5 | -50.9 | -216.8 |
| Br5 | -1.313 | 1.389 | -1.817 | 0.1 | -11.5 | 33.9 |
| C6 | -1.004 | 0.159 | 0.933 | -117.1 | 91.3 | 126.6 |
| C7 | -2.220 | -0.743 | 1.065 | -9.4 | 77.6 | 124.5 |
| C8 | -0.922 | -0.988 | 1.792 | 7.1 | -47.8 | 16.1 |
| H9 | 2.340 | -1.014 | -2.590 | -11.0 | 24.2 | 26.9 |
| H10 | 1.563 | 1.156 | -2.334 | -21.8 | -8.6 | 9.7 |
| H11 | 2.833 | 1.088 | -1.448 | 45.0 | -0.5 | 29.4 |
| H12 | 1.097 | 1.731 | -0.006 | 9.0 | 195.8 | 49.2 |
| H13 | 1.612 | 0.178 | 0.611 | -28.4 | 29.6 | -24.9 |
| H14 | -0.364 | -0.700 | -0.732 | -6.3 | 29.5 | 1.2 |
| H15 | -1.057 | 1.214 | 1.354 | -11.2 | -34.6 | 16.3 |
| H16 | -2.553 | -1.350 | 0.344 | -16.1 | -46.6 | -64.3 |
| H17 | -3.038 | -0.344 | 1.765 | 28.2 | -14.0 | -31.4 |
| H18 | -0.375 | -1.852 | 1.466 | 8.9 | -2.9 | -8.6 |
| H19 | -0.823 | -0.882 | 2.865 | -7.6 | 8.1 | -3.0 |

CC(C)/C=C/C=C\C=C\C#N

Energy above the relaxed shape: 28.2 kcal/mol

| atom | x (Å) | y (Å) | z (Å) | Fx (kcal/mol/Å) | Fy (kcal/mol/Å) | Fz (kcal/mol/Å) |
| --- | --- | --- | --- | --- | --- | --- |
| C1 | -0.126 | -1.806 | 2.915 | 0.2 | 4.8 | -0.1 |
| C2 | 0.446 | -1.768 | 1.498 | -31.9 | -58.1 | -8.3 |
| C3 | 1.718 | -2.611 | 1.414 | 1.8 | 4.1 | -1.9 |
| C4 | 0.583 | -0.466 | 0.968 | 161.3 | 60.9 | 164.9 |
| C5 | 0.161 | 0.274 | 0.051 | -73.5 | 35.9 | -109.5 |
| C6 | 0.480 | 1.642 | -0.296 | 5.1 | 2.0 | 5.2 |
| C7 | -0.038 | 2.358 | -1.319 | 0.0 | -3.4 | 1.9 |
| C8 | -1.020 | 1.876 | -2.260 | -1.2 | -1.1 | -1.1 |
| C9 | -1.500 | 2.637 | -3.261 | 0.4 | 1.0 | 0.0 |
| C10 | -2.472 | 2.148 | -4.182 | 0.6 | 0.1 | 0.6 |
| N11 | -3.263 | 1.762 | -4.937 | -0.6 | -0.3 | -0.6 |
| H12 | -1.047 | -1.230 | 2.984 | -0.2 | 0.0 | 0.2 |
| H13 | -0.336 | -2.832 | 3.218 | 0.8 | 0.6 | -1.7 |
| H14 | 0.590 | -1.386 | 3.624 | 0.2 | 0.6 | -0.9 |
| H15 | -0.296 | -2.181 | 0.809 | -5.4 | -19.4 | 3.8 |
| H16 | 1.515 | -3.641 | 1.710 | -1.2 | 1.3 | 0.0 |
| H17 | 2.481 | -2.214 | 2.084 | -0.3 | 1.0 | -0.3 |
| H18 | 2.124 | -2.616 | 0.404 | 0.0 | -0.1 | 0.2 |
| H19 | 1.458 | 0.180 | 1.692 | -48.7 | -37.1 | -39.5 |
| H20 | -0.564 | -0.263 | -0.550 | -8.7 | 8.0 | -15.0 |
| H21 | 1.211 | 2.130 | 0.338 | 0.6 | -0.7 | 1.0 |
| H22 | 0.299 | 3.378 | -1.457 | 0.4 | -0.2 | 0.6 |
| H23 | -1.389 | 0.864 | -2.161 | 0.3 | 0.3 | 0.3 |
| H24 | -1.163 | 3.655 | -3.405 | -0.1 | -0.3 | 0.0 |